**Reaction thermochemistry (calculated, isolated molecules, 298.15 K, from a machine-learned potential, ±0.03 eV)**

reaction	ΔH (eV)	ΔG (eV)	log10 K
CN=CCC(C)(C)C + ClCl (chlorine) ⇌ CN=CC(Cl)C(C)(C)C + Cl (hydrogen chloride)	-1.297	-1.265	21.4
CN=CCC(C)(C)C + ClCl (chlorine) ⇌ CC(C)(C)CC=NCCl + Cl (hydrogen chloride)	-1.232	-1.200	20.3
CN=CCC(C)(C)C + [H][H] (hydrogen) ⇌ CNCCC(C)(C)C	-0.801	-0.427	7.2
CN=CCC(C)(C)C + C (methane) ⇌ CC(C)C (isobutane) + CCC=NC	0.209	0.126	-2.1